**Calculated conformers of CCCC(=O)C[C@@H](O)C(N)=O (isolated molecules, atoms numbered as in the SMILES, hydrogens last, machine-learned potential, ±0.4 kJ/mol)**

{"conformer": "1", "shape": "C1-C2-C3-C4 -179°; C2-C3-C4-O5 7°; C3-C4-C6-C7 -145°; C4-C6-C7-O8 -66°; C6-C7-O8-H22 48°; hydrogen bond O8-H···O5 1.97 Å", "energy_above_the_lowest_kj_per_mol": 0.0}
{"conformer": "2", "shape": "C1-C2-C3-C4 70°; C2-C3-C4-O5 18°; C3-C4-C6-C7 -163°; C4-C6-C7-O8 156°; C6-C7-O8-H22 119°; hydrogen bond O8-H···O11 1.92 Å; hydrogen bond N10-H···O5 1.97 Å", "energy_above_the_lowest_kj_per_mol": 1.8}
{"conformer": "3", "shape": "C1-C2-C3-C4 -179°; C2-C3-C4-O5 8°; C3-C4-C6-C7 -165°; C4-C6-C7-O8 156°; C6-C7-O8-H22 119°; hydrogen bond O8-H···O11 1.92 Å; hydrogen bond N10-H···O5 1.97 Å", "energy_above_the_lowest_kj_per_mol": 2.2}
{"conformer": "4", "shape": "C1-C2-C3-C4 -180°; C2-C3-C4-O5 122°; C3-C4-C6-C7 -148°; C4-C6-C7-O8 -65°; C6-C7-O8-H22 48°; hydrogen bond O8-H···O5 1.96 Å", "energy_above_the_lowest_kj_per_mol": 4.0}
{"conformer": "5", "shape": "C1-C2-C3-C4 -180°; C2-C3-C4-O5 87°; C3-C4-C6-C7 179°; C4-C6-C7-O8 161°; C6-C7-O8-H22 117°; hydrogen bond O8-H···O11 1.94 Å; hydrogen bond N10-H···O5 2.01 Å", "energy_above_the_lowest_kj_per_mol": 5.1}